## Computed conformers of CN(C)[C@H]1C[C@@H]1c1ccc(N)cc1 (isolated molecules, atoms numbered as in the SMILES, hydrogens last, ±0.004 eV)

{"conformer": "1", "shape": "C1-N2-C4-C5 84°; C5-C6-C7-C8 149°; C9-C10-N11-H26 -27°", "energy_above_the_lowest_ev": 0.000}
{"conformer": "2", "shape": "C1-N2-C4-C5 -148°; C5-C6-C7-C8 152°; C9-C10-N11-H26 27°", "energy_above_the_lowest_ev": 0.157}
{"conformer": "3", "shape": "C1-N2-C4-C5 -149°; C5-C6-C7-C8 36°; C9-C10-N11-H26 -155°", "energy_above_the_lowest_ev": 0.185}
{"conformer": "4", "shape": "C1-N2-C4-C5 -152°; C5-C6-C7-C8 -139°; C9-C10-N11-H26 -28°", "energy_above_the_lowest_ev": 0.187}
{"conformer": "5", "shape": "C1-N2-C4-C5 -50°; C5-C6-C7-C8 -131°; C9-C10-N11-H26 -28°", "energy_above_the_lowest_ev": 0.202}